# Torsional profiles, computed (isolated molecules, the rest relaxed at each angle, atoms numbered as in the SMILES, hydrogens last, machine-learned potential, ±0.1 kcal/mol)

## CC(C)(C)/N=C/C=C/C#N

| N5-C6-C7-C8 angle (degrees) | energy (kcal/mol) |
| --- | --- |
| -150 | 1.7 |
| -120 | 5.6 |
| -90 | 7.2 |
| -60 | 4.8 |
| -30 | 2.5 |
| 0 | 1.9 |
| 30 | 2.5 |
| 60 | 4.8 |
| 90 | 7.2 |
| 120 | 5.6 |
| 150 | 1.7 |
| 180 | 0.0 |

## C#CC[C@@H]1C(=O)N[C@@H]1c1ccco1

| C2-C3-C4-C5 angle (degrees) | energy (kcal/mol) |
| --- | --- |
| -150 | 1.8 |
| -120 | 3.0 |
| -90 | 1.5 |
| -60 | 1.8 |
| -30 | 4.2 |
| 0 | 4.1 |
| 30 | 2.0 |
| 60 | 2.5 |
| 90 | 4.9 |
| 120 | 5.3 |
| 150 | 1.2 |
| 180 | 0.0 |

## CC(C)[C@@H]1CC1=O

| C1-C2-C4-C5 angle (degrees) | energy (kcal/mol) |
| --- | --- |
| -150 | 3.5 |
| -120 | 2.6 |
| -90 | 0.9 |
| -60 | 1.4 |
| -30 | 3.7 |
| 0 | 2.5 |
| 30 | 0.9 |
| 60 | 1.4 |
| 90 | 3.2 |
| 120 | 2.1 |
| 150 | 0.0 |
| 180 | 1.1 |

## [SiH3]OCC1CCC1

| Si1-O2-C3-C4 angle (degrees) | energy (kcal/mol) |
| --- | --- |
| -150 | 0.1 |
| -120 | 0.3 |
| -90 | 0.2 |
| -60 | 0.4 |
| -30 | 1.0 |
| 0 | 1.7 |
| 30 | 1.0 |
| 60 | 0.4 |
| 90 | 0.2 |
| 120 | 0.3 |
| 150 | 0.1 |
| 180 | 0.0 |